Tautomers (calculated, isolated molecules, 298.15 K, machine-learned potential, ±0.02 eV)

tautomer A: tautomer B | ΔH (A to B) (eV) | ΔG (A to B) (eV)
CC(=O)CC1OC1OC(C)=O: CC(=O)OC1OC1C=C(C)O | 0.262 | 0.298
CC(=O)CC1OC1OC(C)=O: C=C(O)CC1OC1OC(C)=O | 0.464 | 0.502
CC(=O)CC1OC1OC(C)=O: C=C(O)OC1OC1CC(C)=O | 1.057 | 1.101
CC(=O)CC1OC1OC(C)=O: C=C(O)OC1OC1C=C(C)O | 1.339 | 1.411